# Conformers, calculated (isolated molecules, atoms numbered as in the SMILES, hydrogens last, machine-learned potential, ±0.4 kJ/mol)

## FCN1C=CNC=C1

conformer: shape | energy above the lowest (kJ/mol)
1: F1-C2-N3-C4 -69° | 0.0
2: F1-C2-N3-C4 70° | 3.0

## O=[N+]([O-])c1cncc(O)c1

1: O1-N2-C4-C5 0°; C7-C8-O9-H13 0° | 0.0
2: O1-N2-C4-C5 178°; C7-C8-O9-H13 -180° | 0.3

## COc1cccnc1CN[C@H]1C[C@H]2CCS[C@]23CNCS[C@H]3C1

1: C1-O2-C3-C4 2°; N7-C8-C9-N10 -59°; C8-C9-N10-C11 -66°; C9-N10-C11-C12 -56°; N10 on C11 equatorial; C14 on C13 equatorial; S16 on C17 axial; C18 on C17 equatorial; S21 on C22 equatorial; S16 on C17 axial; C13 on C17 equatorial; C23 on C22 equatorial | 0.0
2: C1-O2-C3-C4 0°; N7-C8-C9-N10 23°; C8-C9-N10-C11 88°; C9-N10-C11-C12 -177°; N10 on C11 equatorial; C14 on C13 equatorial; S16 on C17 axial; C18 on C17 equatorial; S21 on C22 equatorial; S16 on C17 axial; C13 on C17 equatorial; C23 on C22 equatorial | 1.5
3: C1-O2-C3-C4 -2°; N7-C8-C9-N10 -112°; C8-C9-N10-C11 58°; C9-N10-C11-C12 -78°; N10 on C11 equatorial; C14 on C13 equatorial; S16 on C17 axial; C18 on C17 equatorial; S21 on C22 equatorial; S16 on C17 axial; C13 on C17 equatorial; C23 on C22 equatorial | 6.3
4: C1-O2-C3-C4 -1°; N7-C8-C9-N10 21°; C8-C9-N10-C11 -155°; C9-N10-C11-C12 -59°; N10 on C11 equatorial; C14 on C13 equatorial; S16 on C17 axial; C18 on C17 equatorial; S21 on C22 equatorial; S16 on C17 axial; C13 on C17 equatorial; C23 on C22 equatorial; hydrogen bond N10-H···N7 2.16 Å | 7.6
5: C1-O2-C3-C4 -2°; N7-C8-C9-N10 -114°; C8-C9-N10-C11 -178°; C9-N10-C11-C12 164°; N10 on C11 equatorial; C14 on C13 equatorial; S16 on C17 axial; C18 on C17 equatorial; S21 on C22 equatorial; S16 on C17 axial; C13 on C17 equatorial; C23 on C22 equatorial | 8.0

## COc1cccnc1CN[C@H]1C[C@@H]2CCS[C@]23CNCS[C@H]3C1

1: C1-O2-C3-C4 1°; N7-C8-C9-N10 -21°; C8-C9-N10-C11 156°; C9-N10-C11-C12 77°; hydrogen bond N10-H···N7 2.18 Å | 0.0
2: C1-O2-C3-C4 1°; N7-C8-C9-N10 -84°; C8-C9-N10-C11 -178°; C9-N10-C11-C12 81° | 2.1
3: C1-O2-C3-C4 -67°; N7-C8-C9-N10 117°; C8-C9-N10-C11 -104°; C9-N10-C11-C12 67° | 11.9
4: C1-O2-C3-C4 99°; N7-C8-C9-N10 44°; C8-C9-N10-C11 80°; C9-N10-C11-C12 -58° | 12.7
5: C1-O2-C3-C4 100°; N7-C8-C9-N10 -78°; C8-C9-N10-C11 175°; C9-N10-C11-C12 178° | 14.3

## CC[C@H](C)[C@H]1CC[C@H](Sc2ccccc2Nc2ccncc2)CS1

1: C1-C2-C3-C4 -72°; C2-C3-C5-C6 172°; C7-C8-S9-C10 178°; C8-S9-C10-C11 -88°; C14-C15-N16-C17 49°; C3 on C5 equatorial; S9 on C8 equatorial | 0.0
2: C1-C2-C3-C4 -60°; C2-C3-C5-C6 74°; C7-C8-S9-C10 177°; C8-S9-C10-C11 -72°; C14-C15-N16-C17 -37°; C3 on C5 equatorial; S9 on C8 equatorial | 2.2
3: C1-C2-C3-C4 -177°; C2-C3-C5-C6 -84°; C7-C8-S9-C10 176°; C8-S9-C10-C11 -88°; C14-C15-N16-C17 48°; C3 on C5 equatorial; S9 on C8 equatorial | 3.8
4: C1-C2-C3-C4 -66°; C2-C3-C5-C6 174°; C7-C8-S9-C10 66°; C8-S9-C10-C11 75°; C14-C15-N16-C17 35°; C3 on C5 equatorial; S9 on C8 equatorial | 6.2
5: C1-C2-C3-C4 -176°; C2-C3-C5-C6 -85°; C7-C8-S9-C10 175°; C8-S9-C10-C11 -27°; C14-C15-N16-C17 -44°; C3 on C5 equatorial; S9 on C8 equatorial | 11.9

## CC[C@H](C)[C@@H]1CC[C@H](Sc2ccccc2Nc2ccncc2)CS1

1: C1-C2-C3-C4 -63°; C2-C3-C5-C6 -168°; C7-C8-S9-C10 78°; C8-S9-C10-C11 -108°; C14-C15-N16-C17 52°; C3 on C5 equatorial; S9 on C8 axial | 0.0
2: C1-C2-C3-C4 71°; C2-C3-C5-C6 81°; C7-C8-S9-C10 175°; C8-S9-C10-C11 -79°; C14-C15-N16-C17 -27°; C3 on C5 equatorial; S9 on C8 axial | 1.4
3: C1-C2-C3-C4 -54°; C2-C3-C5-C6 -50°; C7-C8-S9-C10 75°; C8-S9-C10-C11 77°; C14-C15-N16-C17 35°; C3 on C5 equatorial; S9 on C8 axial | 7.1
4: C1-C2-C3-C4 -72°; C2-C3-C5-C6 49°; C7-C8-S9-C10 171°; C8-S9-C10-C11 -89°; C14-C15-N16-C17 47° | 12.7
5: C1-C2-C3-C4 -166°; C2-C3-C5-C6 47°; C7-C8-S9-C10 -22°; C8-S9-C10-C11 -94°; C14-C15-N16-C17 -39°; C3 on C5 equatorial; S9 on C8 axial | 21.5